A distorted molecule, computed positions (Å) and forces (eV/Å, ±0.009). Atoms in the order of the SMILES, hydrogens last

## CC#CC(=O)CCC(=O)N(C)C

Energy above the relaxed shape: 4.559 eV

Positions:
C1 -0.015 -0.968 5.355
C2 0.081 -0.497 3.895
C3 0.386 -0.123 2.811
C4 0.434 0.398 1.464
O5 0.218 1.375 1.186
C6 1.141 -0.491 0.597
C7 1.079 -0.189 -0.823
C8 -0.368 -0.331 -1.390
O9 -1.090 -0.977 -0.701
N10 -0.633 0.278 -2.520
C11 0.346 1.125 -3.403
C12 -2.046 0.193 -3.085
H13 -1.159 -0.983 5.645
H14 0.518 -0.310 6.163
H15 0.352 -1.952 5.366
H16 2.276 -0.548 0.895
H17 0.634 -1.604 0.674
H18 1.747 -0.611 -1.485
H19 1.335 0.854 -1.048
H20 0.200 2.209 -3.161
H21 0.137 0.968 -4.350
H22 1.250 0.984 -3.057
H23 -2.630 -0.315 -2.439
H24 -2.409 1.182 -3.060
H25 -2.022 -0.089 -4.071

Forces:
C1 -2.190 2.490 -0.171
C2 0.102 -0.962 4.779
C3 -0.706 0.317 -0.538
C4 6.104 -20.170 6.443
O5 -6.395 23.623 -6.162
C6 2.293 -6.515 -0.972
C7 -1.890 3.399 -1.921
C8 4.155 0.460 1.204
O9 -3.154 -1.522 0.918
N10 -1.203 1.511 -4.045
C11 -5.025 1.731 5.645
C12 3.656 2.589 1.203
H13 2.281 -0.048 -0.508
H14 -0.839 -1.067 -1.954
H15 0.461 -1.254 0.372
H16 -2.193 -0.058 -0.059
H17 1.575 2.515 0.295
H18 1.566 -1.977 -0.933
H19 -0.046 0.338 0.704
H20 -0.462 -0.742 -0.312
H21 -0.604 -1.086 -4.422
H22 4.697 -1.402 0.929
H23 -1.675 -2.276 1.732
H24 -0.505 1.368 -0.108
H25 0.001 -1.259 -2.120

Bond to hydrogen, length, relaxed length, force on H away from its neighbour:
C1–H13 1.180 1.089 -2.335
C1–H14 1.170 1.088 -2.331
C1–H15 1.050 1.087 1.340
C6–H16 1.175 1.093 -2.131
C6–H17 1.225 1.088 -2.917
C7–H18 1.031 1.092 2.423
C7–H19 1.097 1.088 0.166
C11–H20 1.120 1.094 -0.725
C11–H21 0.982 1.089 4.565
C11–H22 0.978 1.084 4.872
C12–H23 1.008 1.084 3.227
C12–H24 1.054 1.093 1.455
C12–H25 1.026 1.091 2.384